# Reaction enthalpies from bond strengths, computed (isolated molecules, 298.15 K, bond dissociation enthalpies in kJ/mol, ±2 kJ/mol)

CS(=O)N1CC1c1cccs1 + ClCl → O=S(CCl)N1CC1c1cccs1 + Cl
Broken: C-H in CS(=O)N1CC1c1cccs1 434.6, Cl-Cl in ClCl 242.0
Formed: C-Cl in O=S(CCl)N1CC1c1cccs1 344.2, H-Cl in Cl 431.1
ΔH = 676.6 - 775.3 = -98.7 kJ/mol

CSN1CC1C(C)=O + ClCl → Cl + CC(=O)C1CN1SCCl
Broken: H-C in CSN1CC1C(C)=O 395.2, Cl-Cl in ClCl 242.0
Formed: H-Cl in Cl 431.1, C-Cl in CC(=O)C1CN1SCCl 320.2
ΔH = 637.2 - 751.3 = -114.1 kJ/mol

ClCN1CC1 + Cl → ClCl + CN1CC1
Broken: Cl-C in ClCN1CC1 346.7, Cl-H in Cl 431.1
Formed: Cl-Cl in ClCl 242.0, C-H in CN1CC1 401.6
ΔH = 777.8 - 643.6 = 134.2 kJ/mol